Computed bond strengths of CC(C)(C)CN=CCO (gas phase, 298.15 K, ±2 kJ/mol)

{"bond": "C-C", "radicals_formed": "C[C](C)C + [CH2]N=CCO", "bond_dissociation_enthalpy_kj_per_mol": 323.2}
{"bond": "C-H", "radicals_formed": "CC(C)(C)CN=C[CH]O + [H]", "bond_dissociation_enthalpy_kj_per_mol": 330.9}
{"bond": "C-N", "radicals_formed": "[CH2]C(C)(C)C + [N]=CCO", "bond_dissociation_enthalpy_kj_per_mol": 335.3}
{"bond": "C-O", "radicals_formed": "[CH2]C=NCC(C)(C)C + [OH]", "bond_dissociation_enthalpy_kj_per_mol": 355.6}
{"bond": "C-H", "radicals_formed": "CC(C)(C)[CH]N=CCO + [H]", "bond_dissociation_enthalpy_kj_per_mol": 369.2}
{"bond": "C-C", "radicals_formed": "[CH3] + C[C](C)CN=CCO", "bond_dissociation_enthalpy_kj_per_mol": 371.5}
{"bond": "C-C", "radicals_formed": "[CH]=NCC(C)(C)C + [CH2]O", "bond_dissociation_enthalpy_kj_per_mol": 372.7}
{"bond": "C-H", "radicals_formed": "CC(C)(C)CN=[C]CO + [H]", "bond_dissociation_enthalpy_kj_per_mol": 413.6}
{"bond": "C-H", "radicals_formed": "[CH2]C(C)(C)CN=CCO + [H]", "bond_dissociation_enthalpy_kj_per_mol": 429.0}
{"bond": "O-H", "radicals_formed": "CC(C)(C)CN=CC[O] + [H]", "bond_dissociation_enthalpy_kj_per_mol": 454.3}